Bond strengths of CC1OCCC1CCO, computed (gas phase, 298.15 K, ±2 kJ/mol)

| bond | radicals formed | bond dissociation enthalpy (kJ/mol) |
| --- | --- | --- |
| C-C | [CH3] + OCCC1[CH]OCC1 | 364.1 |
| C-C | CC1[CH]CCO1 + [CH2]CO | 371.2 |
| C-C | [CH2]C1CCOC1C + [CH2]O | 363.4 |
| C-O | [CH2]CC1CCOC1C + [OH] | 397.3 |
| C-H | [CH2]C1OCCC1CCO + [H] | 427.8 |
| C-H | C[C]1OCCC1CCO + [H] | 391.7 |
| C-H | CC1O[CH]CC1CCO + [H] | 393.3 |
| C-H | CC1OC[CH]C1CCO + [H] | 408.2 |
| C-H | CC1OCC[C]1CCO + [H] | 415.2 |
| C-H | CC1OCCC1[CH]CO + [H] | 412.9 |
| C-H | CC1OCCC1C[CH]O + [H] | 391.2 |
| O-H | CC1OCCC1CC[O] + [H] | 442.6 |